Distorted molecules: calculated positions (Å) and forces (eV/Å, ±0.009); atoms in the order of the SMILES, hydrogens last

N#C[C@@H]1[C@@H]2[C@@H](Oc3ccccc3)[C@H]12:

Energy above the relaxed shape: 0.266 eV

atom x y z Fx Fy Fz
N1 2.974 3.453 -0.683 -0.092 -0.033 -0.107
C2 2.594 2.929 0.276 0.126 -0.278 1.256
C3 2.153 2.269 1.540 -3.741 -1.095 -5.161
C4 1.463 0.913 1.373 0.585 0.408 0.506
C5 0.290 1.301 0.529 0.404 0.290 -0.072
O6 -0.864 0.547 0.693 0.082 0.061 0.082
C7 -1.009 -0.533 -0.142 0.009 -0.040 -0.041
C8 -0.004 -0.994 -0.985 -0.026 -0.004 0.025
C9 -0.252 -2.108 -1.786 0.017 0.018 -0.006
C10 -1.478 -2.754 -1.746 -0.016 -0.017 -0.002
C11 -2.472 -2.281 -0.892 -0.007 0.017 0.016
C12 -2.245 -1.173 -0.093 0.029 0.012 -0.007
C13 0.639 2.112 1.718 0.720 0.202 0.465
H14 2.714 2.433 2.345 2.073 0.569 3.075
H15 1.663 0.009 1.918 -0.095 -0.048 0.006
H16 0.433 1.687 -0.477 0.002 0.006 -0.026
H17 0.959 -0.508 -1.017 0.012 0.007 -0.003
H18 0.528 -2.465 -2.443 0.000 -0.003 0.002
H19 -1.660 -3.617 -2.369 0.004 0.005 0.002
H20 -3.432 -2.776 -0.852 -0.006 -0.007 -0.003
H21 -3.005 -0.787 0.571 -0.003 -0.004 0.001
H22 0.060 2.354 2.590 -0.073 -0.070 -0.005

CC(=O)/C=C\[C@@H](O)C(N)=O:

Energy above the relaxed shape: 3.479 eV

atom x y z Fx Fy Fz
C1 2.115 -2.336 -0.028 -3.524 0.816 2.701
C2 1.060 -1.332 0.173 -3.455 5.280 4.147
O3 0.673 -0.792 1.350 2.301 -3.056 -4.267
C4 0.378 -0.743 -0.996 -0.281 -1.395 -2.206
C5 -0.300 0.498 -1.141 4.363 -6.212 1.646
C6 -0.276 1.431 -0.061 -6.689 4.201 -6.318
O7 -0.184 2.754 -0.809 -1.122 -0.637 1.521
C8 -1.729 1.363 0.549 3.855 1.681 -1.590
N9 -1.861 0.419 1.364 -5.514 -3.097 5.718
O10 -2.500 2.189 0.252 -3.339 3.212 -1.247
H11 1.593 -3.139 -0.395 -0.470 -2.246 -1.332
H12 2.807 -1.906 -0.576 3.396 1.426 -3.134
H13 2.450 -2.506 0.923 1.211 -0.940 2.264
H14 0.503 -1.579 -1.868 -0.762 2.588 1.448
H15 -0.612 0.618 -2.111 -1.243 1.207 -1.726
H16 0.397 1.430 0.609 4.975 -0.583 4.598
H17 -1.078 3.196 -0.692 1.242 -0.961 0.010
H18 -1.086 -0.099 1.588 2.184 -1.658 0.664
H19 -2.732 0.355 2.095 2.873 0.376 -2.899

C#CCCC(=O)N=[N+]=[N-]:

Energy above the relaxed shape: 1.978 eV

atom x y z Fx Fy Fz
C1 2.286 2.427 0.977 5.638 4.907 4.817
C2 1.663 1.760 0.290 -5.689 -5.404 -4.404
C3 0.656 0.888 -0.410 -1.899 5.191 1.542
C4 0.043 -0.182 0.448 -1.680 2.006 -5.761
C5 -0.952 -0.939 -0.395 0.466 0.276 -1.129
O6 -1.221 -0.748 -1.575 0.167 -0.381 2.123
N7 -1.436 -2.021 0.409 -0.621 0.272 -0.350
N8 -2.308 -2.649 -0.198 -5.445 -6.208 -4.411
N9 -3.085 -3.407 -0.797 5.227 5.450 4.292
H10 3.063 2.976 1.505 -0.890 -0.352 -0.349
H11 1.068 0.658 -1.303 1.207 -1.764 -2.670
H12 -0.194 1.678 -0.802 1.722 -1.942 1.179
H13 -0.410 0.225 1.233 -1.914 1.559 3.316
H14 0.727 -0.810 0.737 3.711 -3.607 1.805

N#CC(=S)Cc1ccncc1:

Energy above the relaxed shape: 6.512 eV

atom x y z Fx Fy Fz
N1 -1.511 -1.182 -2.911 4.190 9.947 3.058
C2 -0.970 0.029 -2.535 -6.997 -14.411 -5.234
C3 -0.225 0.994 -2.084 2.059 3.453 4.276
S4 0.682 1.921 -2.998 1.130 1.020 -1.106
C5 -0.464 1.251 -0.486 -2.736 10.312 -8.051
C6 -0.039 0.323 0.325 2.240 0.660 1.513
C7 1.121 0.523 0.867 8.608 1.324 1.296
C8 1.695 -0.562 1.590 -2.836 0.727 -0.206
N9 0.971 -1.634 1.899 -1.833 -0.954 -0.164
C10 -0.392 -1.762 1.403 5.442 -0.473 1.080
C11 -0.713 -0.744 0.521 -9.451 -8.484 2.337
H12 -0.160 2.494 -0.375 -0.174 -3.814 0.087
H13 -1.510 1.367 -0.616 -1.440 -0.148 0.730
H14 1.945 1.485 0.503 -2.990 -2.859 1.317
H15 2.626 -0.441 2.044 1.479 -0.218 0.500
H16 -0.799 -2.806 1.727 0.078 2.565 -1.016
H17 -1.921 -0.946 0.289 3.229 1.355 -0.417